**Bond dissociation enthalpy by substituent, computed (gas phase, 298.15 K, from a machine-learned potential, ±2 kJ/mol)**

| substituent | molecule | product | bond dissociation enthalpy (kJ/mol) |
| --- | --- | --- | --- |
| isopropenyl | C=C(C)C(O)(C#N)CS(C)(=O)=O | C=C(C)[C](C#N)CS(C)(=O)=O + [OH] | 311.8 |
| 4-chlorophenyl | CS(=O)(=O)CC(O)(C#N)c1ccc(Cl)cc1 | CS(=O)(=O)C[C](C#N)c1ccc(Cl)cc1 + [OH] | 317.1 |
| 4-nitrophenyl | CS(=O)(=O)CC(O)(C#N)c1ccc([N+](=O)[O-])cc1 | CS(=O)(=O)C[C](C#N)c1ccc([N+](=O)[O-])cc1 + [OH] | 319.0 |
| H | CS(=O)(=O)CC(O)C#N | CS(=O)(=O)C[CH]C#N + [OH] | 358.6 |
| methylsulfonyl | CS(=O)(=O)CC(O)(C#N)S(C)(=O)=O | CS(=O)(=O)C[C](C#N)S(C)(=O)=O + [OH] | 364.4 |
| trifluoromethyl | CS(=O)(=O)CC(O)(C#N)C(F)(F)F | CS(=O)(=O)C[C](C#N)C(F)(F)F + [OH] | 368.8 |

| substituent | molecule | product | bond dissociation enthalpy (kJ/mol) |
| --- | --- | --- | --- |
| benzyl | SCNCCc1ccccc1 | S[CH]NCCc1ccccc1 + [H] | 373.4 |
| mercapto | SCNCS | S[CH]NCS + [H] | 374.0 |
| tert-butyl | CC(C)(C)CNCS | CC(C)(C)CN[CH]S + [H] | 375.6 |
| H | CNCS | CN[CH]S + [H] | 375.8 |
| methyl | CCNCS | CCN[CH]S + [H] | 376.2 |
| cyclopropyl | SCNCC1CC1 | S[CH]NCC1CC1 + [H] | 376.5 |
| acetoxy | CC(=O)OCNCS | CC(=O)OCN[CH]S + [H] | 376.5 |
| ethyl | CCCNCS | CCCN[CH]S + [H] | 376.6 |
| formyl | O=CCNCS | O=CCN[CH]S + [H] | 376.6 |
| isopropyl | CC(C)CNCS | CC(C)CN[CH]S + [H] | 376.7 |
| vinyl | C=CCNCS | C=CCN[CH]S + [H] | 378.2 |
| methylthio | CSCNCS | CSCN[CH]S + [H] | 378.5 |
| trifluoromethyl | FC(F)(F)CNCS | FC(F)(F)CN[CH]S + [H] | 378.6 |
| dimethylamino | CN(C)CNCS | CN(C)CN[CH]S + [H] | 378.8 |
| acetyl | CC(=O)CNCS | CC(=O)CN[CH]S + [H] | 379.0 |
| amino | NCNCS | NCN[CH]S + [H] | 379.3 |
| methoxycarbonyl | COC(=O)CNCS | COC(=O)CN[CH]S + [H] | 379.6 |
| aminomethyl | NCCNCS | NCCN[CH]S + [H] | 379.7 |
| ethynyl | C#CCNCS | C#CCN[CH]S + [H] | 379.7 |
| phenyl | SCNCc1ccccc1 | S[CH]NCc1ccccc1 + [H] | 379.9 |
| methoxy | COCNCS | COCN[CH]S + [H] | 380.0 |
| hydroxymethyl | OCCNCS | OCCN[CH]S + [H] | 380.0 |
| hydroxy | OCNCS | OCN[CH]S + [H] | 380.1 |
| bromo | SCNCBr | S[CH]NCBr + [H] | 380.3 |
| chloro | SCNCCl | S[CH]NCCl + [H] | 380.6 |
| carboxy | O=C(O)CNCS | O=C(O)CN[CH]S + [H] | 382.0 |
| methylsulfonyl | CS(=O)(=O)CNCS | CS(=O)(=O)CN[CH]S + [H] | 382.6 |
| fluoro | FCNCS | FCN[CH]S + [H] | 382.9 |
| nitro | O=[N+]([O-])CNCS | O=[N+]([O-])CN[CH]S + [H] | 383.0 |
| carbamoyl | NC(=O)CNCS | NC(=O)CN[CH]S + [H] | 383.1 |
| cyano | N#CCNCS | N#CCN[CH]S + [H] | 384.1 |
| acetamido | CC(=O)NCNCS | CC(=O)NCN[CH]S + [H] | 388.8 |

| substituent | molecule | product | bond dissociation enthalpy (kJ/mol) |
| --- | --- | --- | --- |
| ethyl | CCN(C(=O)O)C(C)(C)C | CCN(C([O])=O)C(C)(C)C + [H] | 446.9 |
| propargyl | C#CCN(C(=O)O)C(C)(C)C | C#CCN(C([O])=O)C(C)(C)C + [H] | 448.7 |
| phenyl | CC(C)(C)N(C(=O)O)c1ccccc1 | CC(C)(C)N(C([O])=O)c1ccccc1 + [H] | 449.2 |
| 4-fluorophenyl | CC(C)(C)N(C(=O)O)c1ccc(F)cc1 | CC(C)(C)N(C([O])=O)c1ccc(F)cc1 + [H] | 449.7 |
| silyl | CC(C)(C)N([SiH3])C(=O)O | CC(C)(C)N([SiH3])C([O])=O + [H] | 449.8 |
| cyanomethyl | CC(C)(C)N(CC#N)C(=O)O | CC(C)(C)N(CC#N)C([O])=O + [H] | 452.1 |
| trifluoromethoxy | CC(C)(C)N(OC(F)(F)F)C(=O)O | CC(C)(C)N(OC(F)(F)F)C([O])=O + [H] | 453.3 |
| H | CC(C)(C)NC(=O)O | CC(C)(C)NC([O])=O + [H] | 459.8 |